**Dissociation curves (computed, gas phase, molecules kept rigid in the shapes that they have in contact, zero with the same shapes far apart, ±0.4 kJ/mol)**

**CC#CC(N)=O and CC=O (acetaldehyde), O···C**

| distance (Å) | interaction energy (kJ/mol) |
| --- | --- |
| 2.42 | -19.1 |
| 2.62 | -31.6 |
| 2.82 | -34.5 |
| 3.02 | -32.8 |
| 3.22 | -29.2 |
| 3.52 | -23.1 |
| 3.82 | -17.9 |
| 4.32 | -11.6 |
| 4.82 | -7.8 |
| 5.82 | -3.8 |
| 6.82 | -2.2 |
| 8.82 | -1.0 |

**CC=O (acetaldehyde) and Nc1ccccc1 (aniline), O···N**

| distance (Å) | interaction energy (kJ/mol) |
| --- | --- |
| 2.69 | -9.5 |
| 2.89 | -19.8 |
| 3.09 | -22.0 |
| 3.29 | -20.8 |
| 3.49 | -18.3 |
| 3.79 | -14.3 |
| 4.09 | -10.9 |
| 4.59 | -6.9 |
| 5.09 | -4.5 |
| 6.09 | -2.1 |
| 7.09 | -1.2 |
| 9.09 | -0.5 |

**CC=C=CCC and C=C (ethylene), C···C**

| distance (Å) | interaction energy (kJ/mol) |
| --- | --- |
| 3.35 | -6.2 |
| 3.55 | -9.4 |
| 3.75 | -10.1 |
| 3.95 | -9.6 |
| 4.15 | -8.7 |
| 4.45 | -7.1 |
| 4.75 | -5.7 |
| 5.25 | -3.9 |
| 5.75 | -2.7 |
| 6.75 | -1.2 |
| 7.75 | -0.5 |
| 9.75 | -0.1 |

**FC(F)/C=C/Br and F (hydrogen fluoride), F···H**

| distance (Å) | interaction energy (kJ/mol) |
| --- | --- |
| 1.49 | -2.1 |
| 1.69 | -17.3 |
| 1.89 | -20.3 |
| 2.09 | -18.8 |
| 2.29 | -16.0 |
| 2.59 | -11.7 |
| 2.89 | -8.3 |
| 3.39 | -4.7 |
| 3.89 | -2.7 |
| 4.89 | -0.9 |
| 5.89 | -0.3 |
| 7.89 | 0.0 |

**F (hydrogen fluoride) and Cl (hydrogen chloride), H···Cl**

| distance (Å) | interaction energy (kJ/mol) |
| --- | --- |
| 1.93 | -2.1 |
| 2.13 | -10.5 |
| 2.33 | -12.3 |
| 2.53 | -11.4 |
| 2.73 | -9.6 |
| 3.03 | -7.0 |
| 3.33 | -5.0 |
| 3.83 | -2.9 |
| 4.33 | -1.8 |
| 5.33 | -0.8 |
| 6.33 | -0.4 |
| 8.33 | -0.1 |

**NCCC(=O)F and CBr (bromomethane), C···Br**

| distance (Å) | interaction energy (kJ/mol) |
| --- | --- |
| 3.17 | -9.7 |
| 3.37 | -17.0 |
| 3.57 | -18.6 |
| 3.77 | -17.7 |
| 3.97 | -15.8 |
| 4.27 | -12.5 |
| 4.57 | -9.7 |
| 5.07 | -6.3 |
| 5.57 | -4.1 |
| 6.57 | -2.0 |
| 7.57 | -1.1 |
| 9.57 | -0.4 |